Calculated electron affinities of radicals (isolated molecules, 298.15 K, ±3 kJ/mol)

radical: anion; electron affinity (kJ/mol)
- CO[CH]C(=O)NC1CCC([Si](C)(C)C)C1: CO[CH-]C(=O)NC1CCC([Si](C)(C)C)C1; 119.2
- CO[CH]C(=O)Nc1nnco1: CO[CH-]C(=O)Nc1nnco1; 179.6
- CO[CH]C(=O)c1c[nH]c(Oc2cnccc2CO)n1: CO[CH-]C(=O)c1c[nH]c(Oc2cnccc2CO)n1; 183.1
- COCC(=O)[N]C1CCC([Si](C)(C)C)C1: COCC(=O)[N-]C1CCC([Si](C)(C)C)C1; 289.7
- COCC(=O)[N]c1nnco1: COCC(=O)[N-]c1nnco1; 331.9
- COCC(=O)C1=C[N]C(Oc2cnccc2CO)=N1: COCC(=O)c1c[n-]c(Oc2cnccc2CO)n1; 335.8